**Conformers, calculated (gas phase, atoms numbered as in the SMILES, hydrogens last, ±0.4 kJ/mol)**

CC(=O)O[C@@H]1C(=O)NC(=O)[C@@H]1C(=O)O:

conformer: shape | relative energy (kJ/mol)
- 1: C1-C2-O4-C5 175°; C2-O4-C5-C6 62°; C9-C11-C12-O13 -157°; C11-C12-O14-H21 -7°; hydrogen bond O14-H···O10 1.79 Å | 0.00
- 2: C1-C2-O4-C5 180°; C2-O4-C5-C6 -155°; C9-C11-C12-O13 -31°; C11-C12-O14-H21 179° | 6.97
- 3: C1-C2-O4-C5 -169°; C2-O4-C5-C6 -135°; C9-C11-C12-O13 -156°; C11-C12-O14-H21 -6°; hydrogen bond O14-H···O10 1.82 Å | 7.35
- 4: C1-C2-O4-C5 175°; C2-O4-C5-C6 -99°; C9-C11-C12-O13 -40°; C11-C12-O14-H21 178° | 8.54
- 5: C1-C2-O4-C5 -180°; C2-O4-C5-C6 53°; C9-C11-C12-O13 180°; C11-C12-O14-H21 -179° | 11.37

CC(=O)O[C@@H]1C(=O)NC(=O)[C@H]1C(=O)O:

- 1: C1-C2-O4-C5 -176°; C2-O4-C5-C6 53°; C9-C11-C12-O13 89°; C11-C12-O14-H21 176° | 0.00
- 2: C1-C2-O4-C5 -176°; C2-O4-C5-C6 53°; C9-C11-C12-O13 -116°; C11-C12-O14-H21 -178° | 4.54
- 3: C1-C2-O4-C5 -179°; C2-O4-C5-C6 -98°; C9-C11-C12-O13 145°; C11-C12-O14-H21 11°; hydrogen bond O14-H···O10 1.87 Å | 5.83
- 4: C1-C2-O4-C5 178°; C2-O4-C5-C6 -164°; C9-C11-C12-O13 -111°; C11-C12-O14-H21 -180° | 7.26
- 5: C1-C2-O4-C5 176°; C2-O4-C5-C6 -173°; C9-C11-C12-O13 7°; C11-C12-O14-H21 -4°; hydrogen bond O14-H···O3 1.84 Å | 11.88

CC(=O)O[C@@H]1C(=O)NC(=O)[C@H]1C(C)=O:

- 1: C1-C2-O4-C5 -175°; C2-O4-C5-C6 53°; C9-C11-C12-C13 -76° | 0.00
- 2: C1-C2-O4-C5 176°; C2-O4-C5-C6 -175°; C9-C11-C12-C13 -93° | 4.72
- 3: C1-C2-O4-C5 175°; C2-O4-C5-C6 -94°; C9-C11-C12-C13 -76° | 9.08

CC(=O)O[C@@H]1C(=O)NC(=O)[C@@H]1[C@@H]1CO1:

- 1: C1-C2-O4-C5 178°; C2-O4-C5-C6 -164°; C9-C11-C12-C13 28° | 0.00
- 2: C1-C2-O4-C5 172°; C2-O4-C5-C6 -95°; C9-C11-C12-C13 32° | 2.92
- 3: C1-C2-O4-C5 -174°; C2-O4-C5-C6 -167°; C9-C11-C12-C13 -91° | 5.80
- 4: C1-C2-O4-C5 -176°; C2-O4-C5-C6 53°; C9-C11-C12-C13 175° | 9.09

CC(=O)O[C@@H]1C(=O)NC(=O)[C@H]1[C@H]1CO1:

- 1: C1-C2-O4-C5 -176°; C2-O4-C5-C6 53°; C9-C11-C12-C13 -21° | 0.00
- 2: C1-C2-O4-C5 174°; C2-O4-C5-C6 -96°; C9-C11-C12-C13 -21° | 6.13
- 3: C1-C2-O4-C5 -175°; C2-O4-C5-C6 -128°; C9-C11-C12-C13 107° | 7.11
- 4: C1-C2-O4-C5 -178°; C2-O4-C5-C6 -129°; C9-C11-C12-C13 110° | 7.14
- 5: C1-C2-O4-C5 -177°; C2-O4-C5-C6 53°; C9-C11-C12-C13 -162° | 10.90

CC(=O)O[C@@H]1C(=O)NC(=O)[C@@H]1C=O:

- 1: C1-C2-O4-C5 180°; C2-O4-C5-C6 58°; C9-C11-C12-O13 -176° | 0.00
- 2: C1-C2-O4-C5 -180°; C2-O4-C5-C6 179°; C9-C11-C12-O13 -72° | 9.09
- 3: C1-C2-O4-C5 -174°; C2-O4-C5-C6 -156°; C9-C11-C12-O13 -157° | 9.15
- 4: C1-C2-O4-C5 -174°; C2-O4-C5-C6 -156°; C9-C11-C12-O13 165° | 10.84
- 5: C1-C2-O4-C5 172°; C2-O4-C5-C6 -96°; C9-C11-C12-O13 -19° | 12.23